A relaxed molecule: calculated positions (Å); atoms in the order of the SMILES, hydrogens last

**C#CC/C(CC(=O)O)=N\C**

19
C#CC/C(CC(=O)O)=N\C
C 0.646 3.123 -0.161
C 0.086 2.146 -0.590
C -0.566 0.930 -1.074
C -0.124 -0.272 -0.256
C 1.046 -1.027 -0.824
C 1.674 -2.183 -0.049
O 2.654 -2.726 -0.484
O 1.094 -2.558 1.085
N -0.663 -0.630 0.838
C -1.771 0.135 1.393
H 1.135 3.988 0.211
H -0.303 0.771 -2.120
H -1.649 1.045 -1.020
H 0.763 -1.428 -1.800
H 1.848 -0.316 -1.030
H 0.323 -1.957 1.246
H -1.593 1.209 1.346
H -2.693 -0.096 0.858
H -1.904 -0.153 2.430

Angles: C1–C2–C3 178°, C2–C3–C4 110°, C3–C4–C5 115°, C3–C4–N9 124°, C5–C4–N9 121°, C4–C5–C6 121°, C5–C6–O7 120°, C5–C6–O8 118°, O7–C6–O8 123°, C4–N9–C10 120°